Calculated reaction enthalpies from bond strengths (isolated molecules, 298.15 K, bond dissociation enthalpies in kJ/mol, ±2 kJ/mol):

CC(O)C(=O)OCC#N + chloromethane, CCl -> methanol, CO + CC(Cl)C(=O)OCC#N
Broken: O-C in CC(O)C(=O)OCC#N 369.2, C-Cl in chloromethane, CCl 349.7
Formed: O-C in methanol, CO 384.1, C-Cl in CC(Cl)C(=O)OCC#N 309.0
ΔH = 718.9 - 693.1 = 25.8 kJ/mol